**Proton affinities (computed, isolated molecules, 298.15 K, from a machine-learned potential, ±0.5 kcal/mol)**

CC(CS)CC(C)(C)C:

{"ion_formed": "CC(C[SH2+])CC(C)(C)C", "atom": "S", "proton_affinity_kcal_per_mol": 194.5}

CSc1cc(O)on1:

{"ion_formed": "C[SH+]c1cc(O)on1", "atom": "S", "proton_affinity_kcal_per_mol": 189.0}
{"ion_formed": "CSc1cc([OH2+])on1", "atom": "O", "proton_affinity_kcal_per_mol": 157.9}

C=Cc1nc(SC)cs1:

{"ion_formed": "C=Cc1[nH+]c(SC)cs1", "atom": "N", "proton_affinity_kcal_per_mol": 222.0}
{"ion_formed": "C=Cc1nc([SH+]C)cs1", "atom": "S", "proton_affinity_kcal_per_mol": 201.4}

C=CCC(=O)CN(C)C:

{"ion_formed": "C=CCC(=O)C[NH+](C)C", "atom": "N", "proton_affinity_kcal_per_mol": 231.0}

COCCC=CC(C)C:

{"ion_formed": "C[OH+]CCC=CC(C)C", "atom": "O", "proton_affinity_kcal_per_mol": 203.4}

CCNC(=O)CN:

{"ion_formed": "CCNC(=[OH+])CN", "atom": "O", "proton_affinity_kcal_per_mol": 221.9}
{"ion_formed": "CCNC(=O)C[NH3+]", "atom": "N", "proton_affinity_kcal_per_mol": 221.8}

CCc1ccc(SC)s1:

{"ion_formed": "CCc1ccc([SH+]C)s1", "atom": "S", "proton_affinity_kcal_per_mol": 201.5}